**Computed bond dissociation enthalpy by substituent (isolated molecules, 298.15 K, machine-learned potential, ±2 kJ/mol)**

{"substituent": "cyano", "molecule": "CC(CC#N)C(=O)OO", "product": "C[CH]C(=O)OO + [CH2]C#N", "bond_dissociation_enthalpy_kj_per_mol": 312}
{"substituent": "carboxy", "molecule": "CC(CC(=O)O)C(=O)OO", "product": "C[CH]C(=O)OO + [CH2]C(=O)O", "bond_dissociation_enthalpy_kj_per_mol": 331}
{"substituent": "chloro", "molecule": "CC(CCl)C(=O)OO", "product": "C[CH]C(=O)OO + [CH2]Cl", "bond_dissociation_enthalpy_kj_per_mol": 336}
{"substituent": "acetoxy", "molecule": "CC(=O)OCC(C)C(=O)OO", "product": "[CH2]OC(C)=O + C[CH]C(=O)OO", "bond_dissociation_enthalpy_kj_per_mol": 343}
{"substituent": "H", "molecule": "CC(C)C(=O)OO", "product": "[CH3] + C[CH]C(=O)OO", "bond_dissociation_enthalpy_kj_per_mol": 347}
{"substituent": "isopropyl", "molecule": "CC(C)CC(C)C(=O)OO", "product": "[CH2]C(C)C + C[CH]C(=O)OO", "bond_dissociation_enthalpy_kj_per_mol": 347}
{"substituent": "aminomethyl", "molecule": "CC(CCN)C(=O)OO", "product": "C[CH]C(=O)OO + [CH2]CN", "bond_dissociation_enthalpy_kj_per_mol": 347}
{"substituent": "hydroxymethyl", "molecule": "CC(CCO)C(=O)OO", "product": "C[CH]C(=O)OO + [CH2]CO", "bond_dissociation_enthalpy_kj_per_mol": 348}

{"substituent": "tert-butyl", "molecule": "COCCCC(C)(C)C", "product": "[CH2]OC + [CH2]CC(C)(C)C", "bond_dissociation_enthalpy_kj_per_mol": 359}
{"substituent": "methylsulfinyl", "molecule": "COCCCS(C)=O", "product": "[CH2]OC + [CH2]CS(C)=O", "bond_dissociation_enthalpy_kj_per_mol": 360}
{"substituent": "chloro", "molecule": "COCCCCl", "product": "[CH2]OC + [CH2]CCl", "bond_dissociation_enthalpy_kj_per_mol": 365}
{"substituent": "acetyl", "molecule": "COCCCC(C)=O", "product": "[CH2]OC + [CH2]CC(C)=O", "bond_dissociation_enthalpy_kj_per_mol": 366}
{"substituent": "methoxycarbonyl", "molecule": "COCCCC(=O)OC", "product": "[CH2]OC + [CH2]CC(=O)OC", "bond_dissociation_enthalpy_kj_per_mol": 366}
{"substituent": "phenyl", "molecule": "COCCCc1ccccc1", "product": "[CH2]OC + [CH2]Cc1ccccc1", "bond_dissociation_enthalpy_kj_per_mol": 368}
{"substituent": "acetoxy", "molecule": "COCCCOC(C)=O", "product": "[CH2]OC + [CH2]COC(C)=O", "bond_dissociation_enthalpy_kj_per_mol": 369}
{"substituent": "cyano", "molecule": "COCCCC#N", "product": "[CH2]OC + [CH2]CC#N", "bond_dissociation_enthalpy_kj_per_mol": 372}